## Dissociation curves, computed (gas phase, molecules kept rigid in the shapes that they have in contact, zero with the same shapes far apart, machine-learned potential, ±0.4 kJ/mol)

### dimethyl disulfide (CSSC) and ethylene glycol (OCCO), S···H

distance (Å): interaction energy (kJ/mol)
2.04: -11.7
2.24: -22.9
2.44: -25.5
2.64: -24.2
2.84: -21.3
3.14: -16.5
3.44: -12.3
3.94: -7.4
4.44: -4.6
5.44: -1.9
6.44: -0.9
8.44: -0.3

### N=C[SiH3] and toluene (Cc1ccccc1), Si···C

3.31: -8.5
3.51: -15.6
3.71: -17.2
3.91: -16.3
4.11: -14.3
4.41: -11.1
4.71: -8.3
5.21: -5.0
5.71: -3.0
6.71: -1.3
7.71: -0.6
9.71: -0.1

### BrC1CC1 and fluoroform (FC(F)F), Br···H

2.46: -6.1
2.66: -12.6
2.86: -14.0
3.06: -13.3
3.26: -11.7
3.56: -9.1
3.86: -6.9
4.36: -4.3
4.86: -2.7
5.86: -1.2
6.86: -0.6
8.86: -0.2

### NC=C=CCN and phenol (Oc1ccccc1), N···H

1.53: -25.0
1.73: -44.9
1.93: -49.3
2.13: -46.9
2.33: -41.9
2.63: -33.4
2.93: -25.9
3.43: -16.7
3.93: -10.7
4.93: -4.6
5.93: -2.0
7.93: -0.6